**Isomers of C5H9F (computed, gas phase, 298.15 K, ±0.7 kJ/mol)**

{"isomer": "C/C=C\\CCF", "relative_enthalpy_kj_per_mol": 5.0}
{"isomer": "C/C=C/CCF", "relative_enthalpy_kj_per_mol": 0.0}